Isomers, computed (gas phase, 298.15 K, ±0.02 eV)

C11H11N3O

isomer	relative enthalpy (eV)
COc1[nH]ncc1/N=C/c1ccccc1	1.293
Cn1ccnc1CC(=O)c1ccccn1	0.000

C7H8N2O

isomer	relative enthalpy (eV)
C#C[C@@H]1CO[C@@H](C=[N+]=[N-])C1	4.762
C#CCNC(=O)[C@@H](N)C#C	4.252
C#CN1CCO[C@@H](C#N)C1	3.953
C#CCNC(=O)NC#CC	3.878
C#C[C@@H]1CN(C#N)CCO1	3.864
N#C[C@@H]1NC(=O)[C@H]1C1CC1	2.392
C=C/C=C(\N)C(=O)CC#N	2.013
N#C[C@@H]1CCC[C@@H](C#N)O1	1.823
C=C[C@@H]1CC(=O)N(C#N)C1	1.721
C=C/C=C(\CC#N)C(N)=O	1.542
C=CN1C[C@@H](C#N)CC1=O	1.235
NC(=O)Nc1ccccc1	0.000